Heats of reaction, computed (isolated molecules, 298.15 K, machine-learned potential, ±0.7 kcal/mol):

| reaction | type | reaction enthalpy (kcal/mol) | Gibbs energy of reaction (kcal/mol) | log10 K |
| --- | --- | --- | --- | --- |
| CC(=O)NC1CCN(C(N)=O)C1 + methane, C ⇌ ethane, CC + NC(=O)N1CCC(NC=O)C1 | exchange of groups with methane | 9.0 | 8.8 | -6.4 |
| CC(=O)NC[Si](C)(C)C + chlorine, ClCl ⇌ C[Si](C)(C)CNC(=O)CCl + hydrogen chloride, Cl | chlorination of a saturated carbon | -27.6 | -26.3 | 19.3 |